Computed reaction enthalpies from bond strengths (isolated molecules, 298.15 K, bond dissociation enthalpies in kJ/mol, machine-learned potential, ±2 kJ/mol):

O=C(CS)OCC1CC1 + [H][H] → CC(=O)OCC1CC1 + S
Broken: C-S in O=C(CS)OCC1CC1 290, H-H in [H][H] 435
Formed: C-H in CC(=O)OCC1CC1 412, S-H in S 380
ΔH = 725 - 792 = -67 kJ/mol

O=C(NCF)NCF + O → O=C(NCO)NCF + F
Broken: C-F in O=C(NCF)NCF 463, O-H in O 496
Formed: C-O in O=C(NCO)NCF 396, F-H in F 570
ΔH = 959 - 966 = -7 kJ/mol